**Conformers (computed, isolated molecules, atoms numbered as in the SMILES, hydrogens last, from a machine-learned potential, ±0.4 kJ/mol)**

FC(F)(F)[C@H]1CCC[C@H]2CCSC[C@@H]21:

| conformer | shape | energy above the lowest (kJ/mol) |
| --- | --- | --- |
| 1 | F1-C2-C5-C6 162°; C2 on C5 equatorial; C10 on C9 equatorial; C13 on C14 equatorial; C8 on C9 equatorial; C5 on C14 equatorial | 0.00 |
| 2 | F1-C2-C5-C6 59° | 19.20 |
| 3 | F1-C2-C5-C6 -71° | 24.62 |

FC(F)(F)[C@H]1CCC[C@@H]2CCSC[C@H]21:

| conformer | shape | energy above the lowest (kJ/mol) |
| --- | --- | --- |
| 1 | F1-C2-C5-C6 163°; C2 on C5 axial; C10 on C9 equatorial; C13 on C14 equatorial; C8 on C9 equatorial; C5 on C14 equatorial | 0.00 |
| 2 | F1-C2-C5-C6 -58° | 20.00 |
| 3 | F1-C2-C5-C6 173° | 21.89 |
| 4 | F1-C2-C5-C6 174° | 27.92 |